## Calculated conformers (isolated molecules, atoms numbered as in the SMILES, hydrogens last, ±0.1 kcal/mol)

### CC(C)(CC(F)(F)F)c1ccccc1

conformer: shape | energy above the lowest (kcal/mol)
- 1: C1-C2-C4-C5 -58°; C2-C4-C5-F6 -52°; C1-C2-C9-C10 0° | 0.00
- 2: C1-C2-C4-C5 60°; C2-C4-C5-F6 -62°; C1-C2-C9-C10 9° | 0.38
- 3: C1-C2-C4-C5 60°; C2-C4-C5-F6 -62°; C1-C2-C9-C10 -59° | 1.42

### CC(C)(CC(N)=O)C(N)=O

- 1: C1-C2-C4-C5 -177°; C2-C4-C5-N6 -86°; C4-C5-N6-H19 174°; C1-C2-C8-N9 94°; C2-C8-N9-H21 -179°; hydrogen bond N6-H···O10 2.15 Å | 0.00
- 2: C1-C2-C4-C5 -159°; C2-C4-C5-N6 109°; C4-C5-N6-H19 -1°; C1-C2-C8-N9 -143°; C2-C8-N9-H21 -16°; hydrogen bond N9-H···O7 1.85 Å | 0.82
- 3: C1-C2-C4-C5 171°; C2-C4-C5-N6 -132°; C4-C5-N6-H19 6°; C1-C2-C8-N9 158°; C2-C8-N9-H21 17°; hydrogen bond N9-H···O7 2.25 Å | 2.13
- 4: C1-C2-C4-C5 -61°; C2-C4-C5-N6 -180°; C4-C5-N6-H19 -179°; C1-C2-C8-N9 60°; C2-C8-N9-H21 179° | 4.07

### CC(C)(CC(N)=O)S(C)(=O)=O

- 1: C1-C2-C4-C5 -174°; C2-C4-C5-N6 108°; C4-C5-N6-H20 -21°; C1-C2-S8-C9 -161° | 0.00
- 2: C1-C2-C4-C5 179°; C2-C4-C5-N6 -101°; C4-C5-N6-H20 168°; C1-C2-S8-C9 44° | 1.18
- 3: C1-C2-C4-C5 21°; C2-C4-C5-N6 81°; C4-C5-N6-H20 -173°; C1-C2-S8-C9 168°; hydrogen bond N6-H···O10 1.97 Å | 1.19
- 4: C1-C2-C4-C5 -63°; C2-C4-C5-N6 179°; C4-C5-N6-H20 179°; C1-C2-S8-C9 61° | 1.55
- 5: C1-C2-C4-C5 -51°; C2-C4-C5-N6 131°; C4-C5-N6-H20 175°; C1-C2-S8-C9 67° | 1.61

### CC(C)(CC1CC1)c1ccccc1

- 1: C1-C2-C4-C5 -65°; C2-C4-C5-C6 162°; C1-C2-C8-C9 1° | 0.00
- 2: C1-C2-C4-C5 179°; C2-C4-C5-C6 157°; C1-C2-C8-C9 -125° | 0.28
- 3: C1-C2-C4-C5 -57°; C2-C4-C5-C6 91°; C1-C2-C8-C9 174° | 1.08
- 4: C1-C2-C4-C5 57°; C2-C4-C5-C6 -92°; C1-C2-C8-C9 -57° | 1.69